Calculated weakest bonds (gas phase, 298.15 K, from a machine-learned potential, ±0.02 eV):

| molecule | weakest bond | bond dissociation enthalpy (eV) |
| --- | --- | --- |
| O=[N+]([O-])OCCC1CC1 | N-O | 1.817 |